Vibrations (computed, isolated molecules, harmonic)

**COCC[C@H](Br)C(F)(F)F, C5H8BrF3O**

Harmonic vibrations (cm^-1): 37, 61, 82, 105, 163, 178, 219, 239, 308, 313, 325, 430, 518, 539, 571, 675, 699, 855, 874, 944, 1041, 1089, 1116, 1151, 1172, 1186, 1192, 1222, 1249, 1268, 1298, 1327, 1356, 1410, 1430, 1477, 1483, 1501, 1513, 1530, 2995, 3002, 3034, 3058, 3062, 3115, 3144, 3147
Zero-point energy: 351 kJ/mol
Entropy at 298.15 K (vibrations below 60 cm^-1 counted as 60): 444.7 J/(mol K)
Rotational constants (GHz): 1.148, 0.645, 0.479

**COCC[C@H](Br)OC(C)=O, C6H11BrO3**

Harmonic vibrations (cm^-1): 32, 50, 69, 84, 97, 99, 170, 190, 227, 272, 306, 316, 424, 455, 524, 599, 647, 720, 823, 910, 923, 996, 1038, 1056, 1072, 1124, 1139, 1175, 1189, 1204, 1248, 1250, 1262, 1308, 1371, 1402, 1415, 1421, 1474, 1480, 1482, 1487, 1501, 1512, 1530, 1826, 2990, 2998, 3028, 3053, 3066, 3072, 3127, 3141, 3146, 3171, 3184
Zero-point energy: 448 kJ/mol
Entropy at 298.15 K (vibrations below 60 cm^-1 counted as 60): 472.1 J/(mol K)
Rotational constants (GHz): 1.021, 0.613, 0.435